Enthalpies of homolysis (computed, isolated molecules, 298.15 K, some bonds left out, from a machine-learned potential, ±1.9 kJ/mol)

CC1CN(Br)CCO1

{"bond": "C-C", "radicals_formed": "methyl radical ([CH3]) + BrN1C[CH]OCC1", "enthalpy_of_homolysis_kj_per_mol": 376.7}
{"bond": "Br-N", "radicals_formed": "CC1C[N]CCO1 + bromine atom ([Br])", "enthalpy_of_homolysis_kj_per_mol": 201.2}
{"bond": "C-H", "radicals_formed": "[CH2]C1CN(Br)CCO1 + hydrogen atom ([H])", "enthalpy_of_homolysis_kj_per_mol": 430.9}
{"bond": "C-H", "radicals_formed": "C[C]1CN(Br)CCO1 + hydrogen atom ([H])", "enthalpy_of_homolysis_kj_per_mol": 402.3}
{"bond": "C-H", "radicals_formed": "CC1CN(Br)C[CH]O1 + hydrogen atom ([H])", "enthalpy_of_homolysis_kj_per_mol": 406.8}

CC1CN(C)CCO1

{"bond": "C-C", "radicals_formed": "methyl radical ([CH3]) + CN1C[CH]OCC1", "enthalpy_of_homolysis_kj_per_mol": 375.6}
{"bond": "C-N", "radicals_formed": "CC1C[N]CCO1 + methyl radical ([CH3])", "enthalpy_of_homolysis_kj_per_mol": 335.7}
{"bond": "C-H", "radicals_formed": "[CH2]C1CN(C)CCO1 + hydrogen atom ([H])", "enthalpy_of_homolysis_kj_per_mol": 430.3}
{"bond": "C-H", "radicals_formed": "C[C]1CN(C)CCO1 + hydrogen atom ([H])", "enthalpy_of_homolysis_kj_per_mol": 401.5}
{"bond": "C-H", "radicals_formed": "CC1[CH]N(C)CCO1 + hydrogen atom ([H])", "enthalpy_of_homolysis_kj_per_mol": 389.7}
{"bond": "C-H", "radicals_formed": "[CH2]N1CCOC(C)C1 + hydrogen atom ([H])", "enthalpy_of_homolysis_kj_per_mol": 389.4}
{"bond": "C-H", "radicals_formed": "CC1CN(C)[CH]CO1 + hydrogen atom ([H])", "enthalpy_of_homolysis_kj_per_mol": 389.5}
{"bond": "C-H", "radicals_formed": "CC1CN(C)C[CH]O1 + hydrogen atom ([H])", "enthalpy_of_homolysis_kj_per_mol": 406.1}

CC1CN(CN)CCO1

{"bond": "C-C", "radicals_formed": "methyl radical ([CH3]) + NCN1C[CH]OCC1", "enthalpy_of_homolysis_kj_per_mol": 375.4}
{"bond": "C-N", "radicals_formed": "CC1C[N]CCO1 + [CH2]N", "enthalpy_of_homolysis_kj_per_mol": 320.1}
{"bond": "C-N", "radicals_formed": "[CH2]N1CCOC(C)C1 + amino radical ([NH2])", "enthalpy_of_homolysis_kj_per_mol": 338.5}
{"bond": "C-H", "radicals_formed": "[CH2]C1CN(CN)CCO1 + hydrogen atom ([H])", "enthalpy_of_homolysis_kj_per_mol": 430.4}
{"bond": "C-H", "radicals_formed": "C[C]1CN(CN)CCO1 + hydrogen atom ([H])", "enthalpy_of_homolysis_kj_per_mol": 401.7}
{"bond": "C-H", "radicals_formed": "CC1[CH]N(CN)CCO1 + hydrogen atom ([H])", "enthalpy_of_homolysis_kj_per_mol": 389.8}
{"bond": "C-H", "radicals_formed": "CC1CN([CH]N)CCO1 + hydrogen atom ([H])", "enthalpy_of_homolysis_kj_per_mol": 387.3}
{"bond": "N-H", "radicals_formed": "CC1CN(C[NH])CCO1 + hydrogen atom ([H])", "enthalpy_of_homolysis_kj_per_mol": 421.4}
{"bond": "C-H", "radicals_formed": "CC1CN(CN)[CH]CO1 + hydrogen atom ([H])", "enthalpy_of_homolysis_kj_per_mol": 387.3}
{"bond": "C-H", "radicals_formed": "CC1CN(CN)C[CH]O1 + hydrogen atom ([H])", "enthalpy_of_homolysis_kj_per_mol": 405.8}

CC1CN(Cl)CCO1

{"bond": "C-C", "radicals_formed": "methyl radical ([CH3]) + ClN1C[CH]OCC1", "enthalpy_of_homolysis_kj_per_mol": 376.6}
{"bond": "Cl-N", "radicals_formed": "CC1C[N]CCO1 + chlorine atom ([Cl])", "enthalpy_of_homolysis_kj_per_mol": 244.8}
{"bond": "C-H", "radicals_formed": "[CH2]C1CN(Cl)CCO1 + hydrogen atom ([H])", "enthalpy_of_homolysis_kj_per_mol": 431.1}
{"bond": "C-H", "radicals_formed": "C[C]1CN(Cl)CCO1 + hydrogen atom ([H])", "enthalpy_of_homolysis_kj_per_mol": 402.3}
{"bond": "C-H", "radicals_formed": "CC1[CH]N(Cl)CCO1 + hydrogen atom ([H])", "enthalpy_of_homolysis_kj_per_mol": 404.0}
{"bond": "C-H", "radicals_formed": "CC1CN(Cl)C[CH]O1 + hydrogen atom ([H])", "enthalpy_of_homolysis_kj_per_mol": 406.9}